## Geometry, computed (gas phase, Å, at the energy minimum)

33
C14H17NO
H 0.90 -1.66 0.10
C -1.51 0.25 0.51
C -0.87 1.66 0.70
H -1.25 2.35 -0.04
H -0.13 -2.06 -1.28
C -1.42 -2.43 3.01
C 1.58 1.50 -0.58
H 2.24 3.58 -0.11
H -1.32 -2.31 0.86
H -0.67 0.44 -1.43
C 2.13 0.57 -1.52
C 1.57 -0.81 -1.80
H -4.96 0.14 -0.91
H -2.88 -1.84 1.53
C 3.18 1.20 -2.14
C 2.32 2.65 -0.65
H -1.88 -1.89 3.83
C 0.46 -1.27 -0.82
C -2.87 0.20 -0.02
H 0.88 0.52 1.16
H 2.37 -1.55 -1.81
N 3.28 2.46 -1.61
H -0.95 2.07 1.70
C 0.47 1.01 0.28
C -0.34 -0.03 -0.49
H 1.14 -0.81 -2.81
H 3.96 3.14 -1.89
H -0.34 -2.41 3.15
H 3.85 0.87 -2.91
C -1.80 -1.79 1.69
H -1.76 -3.46 3.04
O -1.39 -0.44 1.74
C -3.98 0.16 -0.49

Structure: C#C[C@]1(OCC)C[C@@H]2c3c[nH]cc3CC[C@H]21

40
C12H16N6O5S
H -1.06 2.98 1.97
C 1.95 -0.79 1.05
C -0.07 3.36 1.74
O -2.85 1.54 -0.89
O 1.28 -2.24 -1.66
H -2.01 -2.61 0.60
O -0.93 0.98 -4.33
H 1.57 2.95 0.40
N -0.12 -1.78 0.89
C -2.20 0.15 1.26
N 3.15 -0.94 1.59
H -1.05 -3.31 1.92
H 0.53 3.33 2.65
N 0.12 -0.50 -2.96
H -2.93 1.98 -1.74
H -1.60 -0.20 2.10
C -1.02 -2.92 0.90
C 2.62 1.22 -1.72
C -1.00 0.02 -3.61
O 0.73 1.22 1.16
C -1.41 0.11 -0.00
O -1.19 -2.29 -1.93
N 3.03 -2.10 2.21
H 3.24 1.63 -2.48
C 1.16 0.21 0.27
C 1.91 0.74 -0.87
H -0.16 4.40 1.42
C 0.58 2.55 0.65
N -1.70 0.77 -1.06
C -0.14 -0.71 -0.10
H -2.54 1.17 1.44
H 0.97 0.05 -3.01
S 0.03 -1.58 -1.73
H -0.03 2.54 -0.26
H 3.80 -2.53 2.69
N 1.84 -2.74 2.12
H -3.08 -0.48 1.17
H -1.90 -0.57 -3.44
H -0.69 -3.72 0.23
C 1.16 -1.88 1.38

Structure: C#C[C@]1(OCC)c2n[nH]nc2N(C)[C@]1(/C(C)=N/O)S(=O)(=O)NC=O

40
C12H16N6O5S
N 2.53 -1.55 0.88
C -0.12 0.56 -0.56
N 2.19 -2.05 -1.33
H -1.57 -2.90 2.49
C -0.13 3.22 -0.53
H 1.21 0.13 -3.28
N -2.51 -0.81 -0.44
H 0.14 -1.29 -3.42
H -0.07 -0.42 3.50
C 0.50 1.92 -0.91
S -1.95 0.72 -0.58
H 3.69 -2.86 -0.17
O -2.64 -2.90 -1.33
C 1.50 -0.86 0.41
C 0.89 1.18 1.72
H -0.81 3.53 -1.32
O -2.37 1.44 0.56
C 0.27 -0.31 -2.95
H -1.18 -2.55 4.18
C 1.28 2.06 2.44
N 0.24 -0.51 -1.51
H 1.62 2.85 3.07
H 0.67 -1.80 2.67
C 1.30 -1.17 -0.92
H -0.70 3.12 0.39
O 2.20 3.04 -1.78
N 2.90 -2.24 -0.19
O -2.28 1.15 -1.90
H -2.36 -1.21 0.48
H -2.31 -1.51 3.31
H 0.64 3.97 -0.41
C -1.40 -2.10 3.21
H -0.56 0.33 -3.24
C 0.43 0.07 0.88
N 1.62 1.80 -1.51
H 3.03 2.79 -2.20
C -0.25 -1.23 2.78
C -2.53 -1.71 -1.50
H -2.49 -1.22 -2.48
O -0.61 -0.66 1.52

Structure: C#C[C@]1(OCC)c2n[nH]nc2N(C)[C@@]1(/C(C)=N/O)S(=O)(=O)NC=O

27
C9H12F3NO2
H -1.60 -1.77 -2.31
H 0.76 1.85 1.61
H -0.19 -3.29 -0.88
F -2.67 2.16 2.39
C -0.27 -2.22 -0.66
H 1.28 -2.19 0.86
F -3.07 2.70 0.35
C 3.38 0.74 0.88
H -1.42 0.24 -1.12
C -2.38 1.88 1.12
H 1.38 0.32 -1.91
H -1.07 -2.09 0.08
C 2.31 0.30 0.56
C -0.16 1.27 1.64
N -0.66 -0.00 -1.74
C -0.63 -1.45 -1.93
C 0.58 0.49 -1.19
H 0.11 -1.66 -2.71
C 1.00 -0.20 0.13
O -1.08 2.05 0.84
H -0.55 1.20 2.65
O 0.02 -0.01 1.16
H 0.51 1.57 -1.03
F -2.81 0.63 0.90
H 1.86 -1.92 -0.78
C 1.04 -1.71 -0.09
H 4.34 1.11 1.17

Structure: C#C[C@]1(OCOC(F)(F)F)CCCNC1

32
C14H10ClF2N3OS
C -0.87 0.65 -0.00
N -0.91 2.84 0.62
N -1.16 1.55 0.91
C 2.79 0.14 0.61
H 0.31 -3.01 -1.07
C 1.79 1.65 1.99
O 0.24 -1.38 0.71
C -0.07 2.22 -1.55
F -1.57 -3.60 -0.84
C 1.76 0.32 1.50
C -2.12 -1.23 1.06
H 3.04 -0.76 0.06
C -0.68 -2.78 -1.45
C -3.04 -1.52 1.77
H 0.84 -0.68 -2.06
N 2.75 2.44 1.52
H 1.22 -1.52 2.46
H -0.18 4.21 -0.71
Cl 0.62 2.72 -3.04
C -0.20 -0.36 -2.05
H -0.52 -0.26 -3.09
C -0.99 -0.85 0.21
H -2.12 -1.24 -1.58
H -0.05 -0.30 2.46
C -0.37 3.15 -0.55
C -0.35 0.90 -1.27
H 1.08 2.06 2.69
F -0.71 -3.06 -2.78
H -3.86 -1.79 2.40
C -1.08 -1.34 -1.26
S 3.66 1.58 0.46
C 0.76 -0.73 1.87

Structure: C#C[C@]1(OCc2cnsc2)c2nncc(Cl)c2C[C@H]1C(F)F